Computed positions (Å) and forces (kJ/mol/Å, ±0.9), distorted molecules. Atoms in the order of the SMILES, hydrogens last

Nc1ccc(NC(=O)NCO)cc1

Energy above the relaxed shape: 432.4 kJ/mol

atom  x (Å)   y (Å)   z (Å)   Fx (kJ/mol/Å)  Fy (kJ/mol/Å)  Fz (kJ/mol/Å)
N1    -2.184  0.532   3.696   851.6          23.3           -166.1
C2    -1.359  0.143   2.573   -296.2         -308.7         48.5
C3    -0.091  0.670   2.257   -334.1         269.5          546.2
C4    0.653   0.272   1.308   332.1          -226.8         -477.3
C5    0.112   -0.783  0.457   787.1          72.6           -235.6
N6    0.867   -1.506  -0.576  151.5          738.7          -285.2
C7    1.386   -0.713  -1.737  -18.9          -503.6         -36.7
O8    1.995   -1.271  -2.701  -89.8          108.7          245.9
N9    1.011   0.531   -1.783  -53.4          532.5          -206.9
C10   1.265   1.407   -3.010  259.2          -1046.3        -248.9
O11   0.457   0.734   -4.271  181.9          176.1          306.4
C12   -0.986  -1.337  0.653   -1052.8        -416.6         390.7
C13   -1.793  -1.004  1.870   88.0           193.6          -152.1
H14   -1.858  1.391   4.009   -9.5           161.5          102.7
H15   -3.071  0.382   3.703   -629.0         -105.0         -36.0
H16   0.256   1.405   2.973   20.9           28.9           -19.4
H17   1.653   0.744   1.196   -78.6          -80.1          -33.0
H18   1.146   -2.391  -0.777  25.2           -326.0         63.6
H19   0.204   0.915   -1.333  -14.2          -68.2          81.1
H20   1.030   2.320   -2.868  -196.3         585.2          84.1
H21   2.371   1.210   -3.289  -185.8         70.4           44.8
H22   0.935   -0.107  -4.195  -22.2          -13.3          -32.3
H23   -1.549  -2.162  0.074   178.0          136.1          42.7
H24   -2.819  -1.387  2.062   105.4          -2.3           -27.1

Bond to hydrogen, length, relaxed length, force on H away from its neighbour:
N1–H14 0.971 1.006 172.9
N1–H15 0.900 1.006 637.4
C3–H16 1.083 1.082 13.5
C4–H17 1.111 1.081 -101.4
N6–H18 0.949 1.005 297.8
N9–H19 1.001 1.006 21.8
C10–H20 0.953 1.086 621.3
C10–H21 1.158 1.089 -200.3
O11–H22 0.970 0.964 -1.9
C12–H23 1.154 1.083 -205.5
C13–H24 1.112 1.083 -101.1

C#CCCC(=O)CCO

Energy above the relaxed shape: 460.9 kJ/mol

atom  x (Å)   y (Å)   z (Å)   Fx (kJ/mol/Å)  Fy (kJ/mol/Å)  Fz (kJ/mol/Å)
C1    -4.132  0.839   1.358   96.4           -69.9          -183.3
C2    -2.947  0.912   0.865   -636.8         -69.0          441.2
C3    -1.541  1.018   1.022   -475.0         131.0          -1477.2
C4    -1.014  0.015   -0.021  -51.9          -353.3         406.4
C5    0.423   0.028   -0.142  325.1          419.8          -55.7
O6    1.091   1.099   0.264   -225.4         -472.2         -128.7
C7    1.094   -1.078  -0.946  356.1          274.7          435.4
C8    2.607   -0.669  -1.203  38.0           -469.0         -245.8
O9    3.382   -0.680  -0.015  -217.6         443.9          92.7
H10   -5.279  0.577   1.511   313.7          87.5           -51.1
H11   -1.133  1.269   1.789   462.7          184.3          876.1
H12   -1.496  1.975   0.274   72.3           -96.9          195.5
H13   -1.278  -0.949  0.649   83.5           91.4           -181.8
H14   -1.506  -0.224  -0.981  -15.4          89.3           58.6
H15   0.612   -1.470  -1.717  -224.8         -65.0          -374.3
H16   1.075   -1.943  -0.296  49.8           -23.3          62.1
H17   2.748   0.132   -2.014  -15.5          -63.8          171.0
H18   3.023   -1.718  -1.732  -86.0          265.7          79.9
H19   2.988   0.218   0.450   150.7          -305.2         -121.2

Bond to hydrogen, length, relaxed length, force on H away from its neighbour:
C1–H10 1.186 1.062 -329.2
C3–H11 0.904 1.089 1003.0
C3–H12 1.215 1.089 -193.9
C4–H13 1.203 1.093 -192.8
C4–H14 1.105 1.093 -63.4
C7–H15 0.990 1.094 426.6
C7–H16 1.082 1.093 55.0
C8–H17 1.149 1.094 -167.1
C8–H18 1.246 1.088 -286.3
O9–H19 1.085 0.962 -359.2

C=CCS/C=C\c1ccc(C#N)cc1

Energy above the relaxed shape: 599.8 kJ/mol

atom  x (Å)   y (Å)   z (Å)   Fx (kJ/mol/Å)  Fy (kJ/mol/Å)  Fz (kJ/mol/Å)
C1    -2.352  -1.062  -4.276  12.1           -198.3         213.3
C2    -2.299  -0.069  -3.400  74.5           584.3          -131.8
C3    -2.874  0.176   -1.976  411.5          -337.5         -212.9
S4    -1.558  0.731   -0.843  1.0            -176.1         -94.1
C5    -0.552  -0.676  -1.167  507.0          258.5          817.9
C6    0.740   -1.011  -0.108  -683.9         -168.5         -952.0
C7    1.083   -0.312  0.943   306.1          98.9           583.6
C8    0.902   1.008   1.310   -433.1         422.1          -571.4
C9    1.349   1.723   2.327   29.0           -41.0          544.8
C10   2.049   0.852   3.346   34.0           777.1          47.8
C11   2.678   1.511   4.518   -140.1         -13.2          16.1
N12   2.939   2.006   5.541   17.2           -25.3          -73.4
C13   2.617   -0.217  2.906   -89.3          -719.0         -75.9
C14   1.902   -0.943  1.910   182.9          -181.7         -273.5
H15   -2.031  -1.012  -5.302  16.3           7.2            9.4
H16   -2.491  -2.046  -3.763  -55.7          40.8           -113.5
H17   -1.821  0.963   -3.860  -130.2         -225.5         107.7
H18   -3.241  -0.801  -1.807  -40.1          -108.3         142.3
H19   -3.645  0.792   -1.907  -302.3         295.1          -24.1
H20   -0.584  -1.274  -1.958  -52.6          -215.3         -320.7
H21   1.197   -1.897  -0.582  12.7           50.6           110.8
H22   0.258   1.704   0.475   170.5          -183.7         217.2
H23   0.979   2.729   2.742   68.2           -148.5         -139.4
H24   3.087   -0.909  3.587   95.2           38.0           12.8
H25   2.189   -2.000  1.503   -10.9          169.6          158.9

Bond to hydrogen, length, relaxed length, force on H away from its neighbour:
C1–H15 1.076 1.080 -3.8
C1–H16 1.118 1.082 -81.0
C2–H17 1.227 1.083 -280.8
C3–H18 1.057 1.089 136.7
C3–H19 0.989 1.089 417.7
C5–H20 0.992 1.083 387.2
C6–H21 1.104 1.083 -82.9
C8–H22 1.263 1.079 -331.6
C9–H23 1.149 1.080 -202.3
C13–H24 1.079 1.081 25.2
C14–H25 1.168 1.082 -211.4

CS(=O)(=O)[C@H]1C=C(B(O)O)C1

Energy above the relaxed shape: 428.9 kJ/mol

atom  x (Å)   y (Å)   z (Å)   Fx (kJ/mol/Å)  Fy (kJ/mol/Å)  Fz (kJ/mol/Å)
C1    -1.732  -1.810  0.272   -375.9         562.1          407.9
S2    -0.789  -1.286  1.817   -973.2         641.8          -231.8
O3    -0.222  -2.414  2.244   489.3          -674.3         289.6
O4    -1.816  -0.638  2.659   159.0          -64.5          -67.3
C5    0.265   -0.030  1.361   314.2          -232.6         -32.5
C6    1.142   -0.421  0.131   104.0          -36.7          -74.8
C7    0.739   0.686   -0.571  189.2          81.2           19.8
B8    1.248   1.378   -2.055  -795.4         165.1          784.5
O9    2.024   0.800   -2.791  849.4          -575.3         -313.8
O10   0.315   2.333   -2.382  180.6          24.4           -249.2
C11   -0.089  1.198   0.662   -579.6         -742.4         -723.0
H12   -0.967  -2.133  -0.258  234.9          -212.2         -321.7
H13   -2.294  -0.804  -0.038  171.5          -192.8         -10.9
H14   -2.609  -2.317  0.693   92.9           -92.8          -31.6
H15   0.829   0.084   2.255   65.8           30.4           89.3
H16   1.936   -1.268  -0.115  -189.8         161.0          68.7
H17   2.704   0.120   -2.276  -279.3         258.5          -209.3
H18   0.578   2.528   -3.328  -94.1          34.0           124.5
H19   0.115   2.002   1.037   242.2          844.5          404.6
H20   -1.229  1.204   0.352   194.2          20.7           77.1

Bond to hydrogen, length, relaxed length, force on H away from its neighbour:
C1–H12 0.985 1.085 425.1
C1–H13 1.193 1.087 -240.5
C1–H14 1.097 1.087 -43.5
C5–H15 1.063 1.092 113.3
C6–H16 1.187 1.083 -256.1
O9–H17 1.091 0.957 -434.0
O10–H18 1.001 0.959 -135.8
C11–H19 0.910 1.088 966.8
C11–H20 1.181 1.088 -207.5

C=C[C@H](OC(C)=N)OC(C)=O

Energy above the relaxed shape: 122.1 kJ/mol

atom  x (Å)   y (Å)   z (Å)   Fx (kJ/mol/Å)  Fy (kJ/mol/Å)  Fz (kJ/mol/Å)
C1    -1.641  2.194   -1.638  -1.1           0.3            -1.3
C2    -1.274  0.920   -1.535  -2.9           9.1            9.4
C3    -0.279  0.470   -0.523  -1.0           -13.3          -54.1
O4    0.657   -0.355  -1.174  61.2           54.1           166.3
C5    1.826   -0.557  -0.354  -258.7         -712.4         -1646.4
C6    2.691   -1.501  -1.305  -29.4          84.4           140.9
N7    2.002   -0.125  0.659   265.9          532.3          1292.7
O8    -0.913  -0.351  0.460   -6.8           0.2            21.4
C9    -1.233  0.267   1.620   -6.1           -9.9           -8.2
C10   -1.721  -0.732  2.624   -2.7           1.1            1.5
O11   -1.137  1.451   1.798   1.9            6.6            3.6
H12   -1.214  2.947   -0.989  -1.4           -0.4           -0.3
H13   -2.380  2.509   -2.358  0.1            1.3            -1.6
H14   -1.701  0.147   -2.161  0.5            -0.9           -0.1
H15   0.215   1.298   -0.021  -6.7           3.5            1.9
H16   2.929   -1.017  -2.251  -13.3          18.1           17.8
H17   3.609   -1.722  -0.769  21.2           -16.4          -10.2
H18   2.170   -2.430  -1.532  -13.2          15.9           18.9
H19   2.912   -0.407  1.004   -10.0          27.8           46.3
H20   -0.905  -1.404  2.880   1.1            -1.5           1.2
H21   -2.522  -1.330  2.194   1.0            0.6            0.1
H22   -2.069  -0.213  3.510   0.4            -0.5           -0.3

Bond to hydrogen, length, relaxed length, force on H away from its neighbour:
C1–H12 1.082 1.082 -1.0
C1–H13 1.079 1.079 1.4
C2–H14 1.082 1.082 0.5
C3–H15 1.087 1.087 0.5
C6–H16 1.089 1.089 -10.3
C6–H17 1.086 1.086 16.2
C6–H18 1.089 1.089 -11.2
N7–H19 1.013 1.013 -1.0
C10–H20 1.088 1.088 2.0
C10–H21 1.088 1.088 -1.1
C10–H22 1.084 1.084 -0.6

C/C=C/C=N\C

Energy above the relaxed shape: 303.1 kJ/mol

atom  x (Å)   y (Å)   z (Å)   Fx (kJ/mol/Å)  Fy (kJ/mol/Å)  Fz (kJ/mol/Å)
C1    -2.313  0.218   1.358   657.1          -211.5         216.3
C2    -1.029  -0.589  0.874   -361.6         -294.5         17.1
C3    -0.053  -0.162  0.090   -370.4         423.7          224.0
C4    0.831   -1.026  -0.374  816.8          414.4          -509.3
N5    1.993   -0.651  -1.060  -238.5         -59.8          181.1
C6    2.172   0.746   -1.339  -106.7         -18.8          -720.9
H7    -3.161  -0.168  1.083   -436.5         -209.5         -204.8
H8    -2.228  1.218   1.216   24.9           279.3          -67.5
H9    -2.244  0.016   2.410   -33.3          30.9           87.4
H10   -1.078  -1.803  0.954   -12.3          288.7          28.5
H11   -0.097  0.947   -0.003  80.9           -93.5          -67.2
H12   1.020   -1.955  -0.190  -56.2          -553.7         146.1
H13   2.165   1.481   -0.639  2.9            157.4          253.9
H14   1.266   1.050   -2.124  162.1          -43.8          191.5
H15   3.035   1.006   -2.144  -129.1         -109.6         223.8

Bond to hydrogen, length, relaxed length, force on H away from its neighbour:
C1–H7 0.971 1.091 522.2
C1–H8 1.014 1.088 287.1
C1–H9 1.073 1.090 77.7
C2–H10 1.218 1.086 -285.5
C3–H11 1.114 1.083 -90.7
C4–H12 0.966 1.089 549.5
C6–H13 1.015 1.092 289.1
C6–H14 1.237 1.092 -251.1
C6–H15 1.208 1.086 -264.9